**Reaction thermochemistry, computed (gas phase, 298.15 K, machine-learned potential, ±0.6 kcal/mol)**

reaction: type; heat of reaction (kcal/mol); Gibbs energy of reaction (kcal/mol)
c1nsc2c1CC2 + ClCl (chlorine) -> Clc1nsc2c1CC2 + Cl (hydrogen chloride): chlorination of the aromatic ring; -28.7; -28.3
c1nsc2c1CC2 + ClCl (chlorine) -> ClC1Cc2sncc21 + Cl (hydrogen chloride): chlorination of a saturated carbon; -29.1; -28.7
c1nsc2c1CC2 + O[N+](=O)[O-] (nitric acid) -> O=[N+]([O-])c1nsc2c1CC2 + O (water): nitration of the aromatic ring with nitric acid; -26.1; -25.0
c1nsc2c1CC2 + ClCl (chlorine) -> ClC1Cc2cnsc21 + Cl (hydrogen chloride): chlorination of a saturated carbon; -28.4; -28.1